Computed conformers (isolated molecules, atoms numbered as in the SMILES, hydrogens last, ±0.004 eV)

**C=CO[C@@H](/C=C/COC)N(C)C**

conformer  shape                                                                                    relative energy (eV)
1          C1-C2-O3-C4 -10°; C2-O3-C4-C5 84°; O3-C4-C5-C6 4°; C5-C6-C7-O8 128°; C6-C7-O8-C9 -65°    0.000
2          C1-C2-O3-C4 -172°; C2-O3-C4-C5 84°; O3-C4-C5-C6 -2°; C5-C6-C7-O8 -125°; C6-C7-O8-C9 68°  0.040
3          C1-C2-O3-C4 -170°; C2-O3-C4-C5 82°; O3-C4-C5-C6 1°; C5-C6-C7-O8 125°; C6-C7-O8-C9 -68°   0.044
4          C1-C2-O3-C4 -4°; C2-O3-C4-C5 80°; O3-C4-C5-C6 150°; C5-C6-C7-O8 120°; C6-C7-O8-C9 177°   0.051
5          C1-C2-O3-C4 0°; C2-O3-C4-C5 126°; O3-C4-C5-C6 -8°; C5-C6-C7-O8 1°; C6-C7-O8-C9 -179°     0.083

**C=CO[C@@H](/C=C\COC)N(C)C**

conformer  shape                                                                                      relative energy (eV)
1          C1-C2-O3-C4 0°; C2-O3-C4-C5 76°; O3-C4-C5-C6 -157°; C5-C6-C7-O8 72°; C6-C7-O8-C9 67°       0.000
2          C1-C2-O3-C4 -10°; C2-O3-C4-C5 79°; O3-C4-C5-C6 27°; C5-C6-C7-O8 -143°; C6-C7-O8-C9 73°     0.022
3          C1-C2-O3-C4 -12°; C2-O3-C4-C5 82°; O3-C4-C5-C6 17°; C5-C6-C7-O8 173°; C6-C7-O8-C9 79°      0.030
4          C1-C2-O3-C4 -164°; C2-O3-C4-C5 73°; O3-C4-C5-C6 -158°; C5-C6-C7-O8 125°; C6-C7-O8-C9 -72°  0.035
5          C1-C2-O3-C4 -165°; C2-O3-C4-C5 74°; O3-C4-C5-C6 -164°; C5-C6-C7-O8 -126°; C6-C7-O8-C9 71°  0.038

**COC(=O)c1cccc(OCc2ccccc2)c1**

conformer  shape                                                                                            relative energy (eV)
1          C1-O2-C3-O4 0°; O2-C3-C5-C6 0°; C8-C9-O10-C11 180°; C9-O10-C11-C12 72°; O10-C11-C12-C13 33°      0.000
2          C1-O2-C3-O4 0°; O2-C3-C5-C6 0°; C8-C9-O10-C11 -179°; C9-O10-C11-C12 179°; O10-C11-C12-C13 95°    0.024
3          C1-O2-C3-O4 1°; O2-C3-C5-C6 -177°; C8-C9-O10-C11 -4°; C9-O10-C11-C12 74°; O10-C11-C12-C13 30°    0.026
4          C1-O2-C3-O4 0°; O2-C3-C5-C6 0°; C8-C9-O10-C11 1°; C9-O10-C11-C12 -72°; O10-C11-C12-C13 154°      0.026
5          C1-O2-C3-O4 0°; O2-C3-C5-C6 179°; C8-C9-O10-C11 179°; C9-O10-C11-C12 -179°; O10-C11-C12-C13 59°  0.039